Calculated bond lengths and angles of CN(CC(F)F)C(=O)CC(F)(F)F (isolated molecules, atoms numbered as in the SMILES, hydrogens last)

bond: length (Å)
C1-N2: 1.453
N2-C3: 1.451
C3-C4: 1.509
C4-F5: 1.355
C4-F6: 1.364
N2-C7: 1.358
C7=O8: 1.221
C7-C9: 1.521
C9-C10: 1.509
C10-F11: 1.337
C10-F12: 1.342
C10-F13: 1.331

angle: value (degrees)
C1-N2-C3: 116.6
C1-N2-C7: 127.2
C3-N2-C7: 116.3
N2-C3-C4: 111.6
C3-C4-F5: 109.0
C3-C4-F6: 109.6
F5-C4-F6: 107.2
N2-C7-O8: 121.4
N2-C7-C9: 119.2
O8-C7-C9: 119.4
C7-C9-C10: 112.8
C9-C10-F11: 110.4
C9-C10-F12: 112.2
C9-C10-F13: 112.1